Calculated electron affinities of radicals (isolated molecules, 298.15 K, from a machine-learned potential, ±3 kJ/mol)

| radical | anion | electron affinity (kJ/mol) |
| --- | --- | --- |
| CC(C)c1cccc(S(=O)(=O)[N]CCO)c1 | CC(C)c1cccc(S(=O)(=O)[N-]CCO)c1 | 323.1 |